Reaction energies, computed (gas phase, 298.15 K, from a machine-learned potential, ±0.8 kcal/mol)

reaction	type	reaction enthalpy (kcal/mol)	ΔG (kcal/mol)
C#CCOc1cccc(N(C)C)c1 + chlorine (ClCl) = C#CCOc1cc(Cl)cc(N(C)C)c1 + hydrogen chloride (Cl)	chlorination of the aromatic ring	-30.0	-29.6
C#CCOc1cccc(N(C)C)c1 + chlorine (ClCl) = C#CC(Cl)Oc1cccc(N(C)C)c1 + hydrogen chloride (Cl)	chlorination of a saturated carbon	-28.2	-27.6
C#CCOc1cccc(N(C)C)c1 + nitric acid (O[N+](=O)[O-]) = C#CCOc1ccc([N+](=O)[O-])c(N(C)C)c1 + water (O)	nitration of the aromatic ring with nitric acid	-25.0	-23.0
C#CCOc1cccc(N(C)C)c1 + methane (C) = propyne (C#CC) + COc1cccc(N(C)C)c1	exchange of groups with methane	0.6	-0.9
C#CCOc1cccc(N(C)C)c1 + nitric acid (O[N+](=O)[O-]) = C#CCOc1cc(N(C)C)ccc1[N+](=O)[O-] + water (O)	nitration of the aromatic ring with nitric acid	-27.1	-26.1
C#CCOc1cccc(N(C)C)c1 + hydrogen ([H][H]) = C=CCOc1cccc(N(C)C)c1	hydrogenation of the C#C bond to C=C	-42.9	-34.3
C#CCOc1cccc(N(C)C)c1 + methane (C) = acetylene (C#C) + CCOc1cccc(N(C)C)c1	exchange of groups with methane	2.5	2.2
C#CCOc1cccc(N(C)C)c1 + chlorine (ClCl) = C#CCOc1cccc(N(C)CCl)c1 + hydrogen chloride (Cl)	chlorination of a saturated carbon	-33.7	-33.0
CSC1COC(S)C1 + chlorine (ClCl) = SC1CC(SCCl)CO1 + hydrogen chloride (Cl)	chlorination of a saturated carbon	-27.3	-26.5
CSC1COC(S)C1 + chlorine (ClCl) = CSC1(Cl)COC(S)C1 + hydrogen chloride (Cl)	chlorination of a saturated carbon	-29.9	-28.8
CSC1COC(S)C1 + hydrogen peroxide (OO) = CS(=O)C1COC(S)C1 + water (O)	oxidation of the sulfur atom with hydrogen peroxide	-52.9	-51.1